Computed forces (±0.009 eV/Å), one bond to hydrogen stretched or pressed. Atoms in the order of the SMILES, hydrogens last

molecule            bond    relaxed length (Å)  length (Å)  force on H, away from its neighbour (eV/Å)  energy above the relaxed shape (eV)
C/N=C(\CCl)CC(C)=O  C8–H18  1.091               1.418       -4.509                                      0.997